**Computed reaction thermochemistry (isolated molecules, 298.15 K, from a machine-learned potential, ±0.6 kcal/mol)**

reaction: type; reaction enthalpy (kcal/mol)
NCC(N)=O + methane, C -> ethylamine, CCN + formamide, NC=O: exchange of groups with methane; 10.2
ON=CC1(F)CCCC1 + chlorine, ClCl -> ON=CC1(F)CCCC1Cl + hydrogen chloride, Cl: chlorination of a saturated carbon; -29.5
c1ccc(C2OC2C2CO2)cc1 + chlorine, ClCl -> Clc1ccccc1C1OC1C1CO1 + hydrogen chloride, Cl: chlorination of the aromatic ring; -29.1
O=C(O)n1nnnc1Cl + methanol, CO -> COC(=O)n1nnnc1Cl + water, O: esterification with methanol; -4.6